Electron affinities of radicals, calculated (gas phase, 298.15 K, ±0.5 kcal/mol):

radical: anion; electron affinity (kcal/mol)
CN(C)c1cccc2c1[N]C=C2: CN(C)c1cccc2cc[n-]c12; 52.7
CC(=O)[N]CC(=S)CF: CC(=O)[N-]CC(=S)CF; 76.4